## Isomers, calculated (gas phase, 298.15 K)

### C6H11NO2 (±1.7 kJ/mol)

| isomer | enthalpy above the lowest of these (kJ/mol) |
| --- | --- |
| CC/C(CC(C)=O)=N/O | 0.0 |
| C=C/C(CCCO)=N/O | 65.4 |
| C=CC/C(CCO)=N\O | 79.4 |
| C=CCC/C(CO)=N\O | 84.1 |
| C=CC/C(COC)=N\O | 129.2 |

### C15H24N4O3 (±1.3 kJ/mol)

| isomer | enthalpy above the lowest of these (kJ/mol) |
| --- | --- |
| COC1(CC[C@H]2CCC[C@@H](NC(=O)c3nnno3)C2)CCC1 | 0.0 |
| COC1(CC[C@H]2CCC[C@H](NC(=O)c3nnno3)C2)CCC1 | 1.3 |

### C7H6ClNO2 (±2 kJ/mol)

| isomer | enthalpy above the lowest of these (kJ/mol) |
| --- | --- |
| O=C(O)Nc1ccc(Cl)cc1 | 0.0 |
| O=C(O)N(Cl)c1ccccc1 | 151.8 |
| C#C[C@H]1C(=O)NC(=O)[C@@H]1CCl | 173.5 |
| CC#C[C@H]1C(=O)NC(=O)[C@@H]1Cl | 176.7 |
| O=[N+]([O-])[C@H](Cl)c1ccccc1 | 364.3 |

### C11H12O3 (±1 kJ/mol)

| isomer | enthalpy above the lowest of these (kJ/mol) |
| --- | --- |
| O=C(O)C/C=C/c1cccc(CO)c1 | 0.0 |
| O=C(O)C/C=C\c1cccc(CO)c1 | 0.7 |

### C7H12BrN3S (±2 kJ/mol)

| isomer | enthalpy above the lowest of these (kJ/mol) |
| --- | --- |
| CC[C@](C)(c1nc[nH]n1)[C@H](S)Br | 0.0 |
| CC(C)CN(C)c1nc(Br)ns1 | 0.3 |

### C6H10F3NO (±0.9 kJ/mol)

| isomer | enthalpy above the lowest of these (kJ/mol) |
| --- | --- |
| CN(C)C/C(O)=C\C(F)(F)F | 0.0 |
| CN(C)C/C(O)=C/C(F)(F)F | 5.1 |

### C9H19ClN3OP (±1 kJ/mol)

| isomer | enthalpy above the lowest of these (kJ/mol) |
| --- | --- |
| CP(C)[C@H]1[C@H](Cl)CNCCCN1C(N)=O | 0.0 |
| CP(C)[C@H]1[C@@H](Cl)CNCCCN1C(N)=O | 4.0 |

### C9H19NO3S (±3 kJ/mol)

| isomer | enthalpy above the lowest of these (kJ/mol) |
| --- | --- |
| CC(C)CC[C@H](CC(N)=O)S(C)(=O)=O | 0.0 |
| NS(=O)(=O)[C@H]1CCC[C@@H](CCO)CC1 | 65.4 |
| CC(C)[C@H]1CC[C@H](S(N)(=O)=O)COC1 | 93.4 |
| CCOCO[C@H]1C[C@H](SCC)NCO1 | 152.6 |